# Computed tautomers (gas phase, 298.15 K, ±0.4 kcal/mol)

{"tautomer_a": "C#Cc1ncnc(=S)[nH]1", "tautomer_b": "C#Cc1ncnc(S)n1", "delta_h_a_to_b_kcal_per_mol": -5.4, "delta_g_a_to_b_kcal_per_mol": -5.4}
{"tautomer_a": "C#Cc1nc[nH]c(=S)n1", "tautomer_b": "C#Cc1ncnc(S)n1", "delta_h_a_to_b_kcal_per_mol": -5.8, "delta_g_a_to_b_kcal_per_mol": -5.8}
{"tautomer_a": "C#CC1=NC=NCC1=S", "tautomer_b": "C#Cc1ncncc1S", "delta_h_a_to_b_kcal_per_mol": -29.6, "delta_g_a_to_b_kcal_per_mol": -29.4}
{"tautomer_a": "C#Cc1nn(C)[nH]c1=S", "tautomer_b": "C#Cc1nn(C)nc1S", "delta_h_a_to_b_kcal_per_mol": -18.3, "delta_g_a_to_b_kcal_per_mol": -19.4}
{"tautomer_a": "C#Cc1n[nH]c(=O)s1", "tautomer_b": "C#Cc1nnc(O)s1", "delta_h_a_to_b_kcal_per_mol": 11.8, "delta_g_a_to_b_kcal_per_mol": 11.9}
{"tautomer_a": "C#CC1=C(N=N)SNN1", "tautomer_b": "C#Cc1nnsc1NN", "delta_h_a_to_b_kcal_per_mol": -34.8, "delta_g_a_to_b_kcal_per_mol": -35.0}
{"tautomer_a": "C#Cc1n[nH]sc1=NN", "tautomer_b": "C#Cc1nnsc1NN", "delta_h_a_to_b_kcal_per_mol": -8.3, "delta_g_a_to_b_kcal_per_mol": -8.3}
{"tautomer_a": "C#CC1OC(F)=NC1=O", "tautomer_b": "C#Cc1oc(F)nc1O", "delta_h_a_to_b_kcal_per_mol": 3.9, "delta_g_a_to_b_kcal_per_mol": 3.9}
{"tautomer_a": "C#CC1ON=CC1=O", "tautomer_b": "C#Cc1oncc1O", "delta_h_a_to_b_kcal_per_mol": -10.5, "delta_g_a_to_b_kcal_per_mol": -10.2}
{"tautomer_a": "C#Cn1ncc(=O)[nH]1", "tautomer_b": "C#Cn1ncc(O)n1", "delta_h_a_to_b_kcal_per_mol": -11.3, "delta_g_a_to_b_kcal_per_mol": -11.1}
{"tautomer_a": "C#Cn1[nH][nH]c(=O)c1=N", "tautomer_b": "C#Cn1nnc(O)c1N", "delta_h_a_to_b_kcal_per_mol": -15.8, "delta_g_a_to_b_kcal_per_mol": -15.7}
{"tautomer_a": "C#Cn1[nH]nc(O)c1=N", "tautomer_b": "C#Cn1nnc(O)c1N", "delta_h_a_to_b_kcal_per_mol": -12.0, "delta_g_a_to_b_kcal_per_mol": -12.7}
{"tautomer_a": "C1CN=C2NON=C2C1", "tautomer_b": "C1CNc2nonc2C1", "delta_h_a_to_b_kcal_per_mol": -20.9, "delta_g_a_to_b_kcal_per_mol": -20.7}
{"tautomer_a": "C1CN=C2SNN=C2C1", "tautomer_b": "C1CNc2snnc2C1", "delta_h_a_to_b_kcal_per_mol": -12.6, "delta_g_a_to_b_kcal_per_mol": -12.4}
{"tautomer_a": "C1Cc2[nH]nnc21", "tautomer_b": "C1Cc2n[nH]nc21", "delta_h_a_to_b_kcal_per_mol": -4.0, "delta_g_a_to_b_kcal_per_mol": -3.4}